Vibrations, calculated (gas phase, harmonic)

**O=C(CBr)OCCc1ccccc1, C10H11BrO2**

Frequencies (harmonic, cm-1): 23, 28, 32, 52, 90, 97, 179, 266, 296, 326, 353, 411, 439, 508, 560, 608, 629, 689, 713, 764, 783, 794, 835, 862, 869, 928, 932, 989, 1006, 1019, 1038, 1050, 1053, 1076, 1114, 1136, 1173, 1199, 1232, 1236, 1252, 1311, 1327, 1335, 1342, 1365, 1421, 1472, 1489, 1494, 1506, 1534, 1633, 1655, 1795, 3057, 3085, 3108, 3128, 3150, 3169, 3171, 3187, 3196, 3209, 3211
Zero-point energy: 120.1 kcal/mol
Entropy at 298.15 K (vibrations below 60 cm^-1 counted as 60): 481.3 J/(mol K)
Rotational constants (GHz): 1.665, 0.195, 0.188

**O=C(CC(F)(F)F)OCBr, C4H4BrF3O2**

Frequencies (harmonic, cm-1): 7, 43, 61, 79, 132, 267, 296, 344, 373, 452, 534, 542, 582, 662, 677, 779, 858, 874, 950, 984, 1066, 1114, 1195, 1241, 1290, 1302, 1320, 1350, 1390, 1471, 1480, 1829, 3106, 3134, 3175, 3225
Zero-point energy: 54.6 kcal/mol
Entropy at 298.15 K (vibrations below 60 cm^-1 counted as 60): 431.3 J/(mol K)
Rotational constants (GHz): 2.894, 0.335, 0.327